Enthalpies of isomers, computed (gas phase, 298.15 K)

C8H8O4 (±0.01 eV):

isomer: relative enthalpy (eV)
C#C[C@H]1C[C@H](C(=O)OC)OC1=O: 0.000
C#C[C@H]1C[C@@H](C(=O)OC)OC1=O: 0.034

C10H14O2S (±0.02 eV):

COC(=O)c1cscc1C(C)(C)C: 0.000
Cc1ccc(CCS(C)(=O)=O)cc1: 0.186
COc1ccc([C@H](O)CSC)cc1: 0.711
COc1ccc(CC[S@](C)=O)cc1: 1.270
C=CC/C=C/C=C/C=C/S(C)(=O)=O: 2.512
C=C[C@H](OC/C=C\C#CC)[S@@](C)=O: 4.071

C7H10ClNO2S (±0.02 eV):

NC(=O)[C@H]1CC[C@H]2O[C@@H](Cl)S[C@H]21: 0.000
O=C[C@H]1CCC[C@@](Cl)(/C=N/O)S1: 2.232

C9H14ClN3O3S2Si (±0.013 eV):

CS[C@H](OC(=O)c1nsnc1Cl)[Si](C)(C)C/C=N\O: 0.000
CS[C@H](OC(=O)c1nsnc1Cl)[Si](C)(C)C/C=N/O: 0.106

C6H6F3NO3 (±0.01 eV):

O=C1NC(=O)[C@H](C(F)(F)F)[C@H]1CO: 0.000
O=C1NC(=O)[C@@H](C(F)(F)F)[C@H]1CO: 0.118

C7H14O (±0.008 eV):

C[C@H]1CCC[C@@H](O)C1: 0.000
C[C@H]1CCC[C@H](O)C1: 0.022

C9H8ClNO2 (±0.02 eV):

CC(=O)Nc1cc(Cl)cc(C=O)c1: 0.000
Nc1ccc(C(=O)CC(=O)Cl)cc1: 0.055
O=C1OC[C@H](c2ccncc2)[C@H]1Cl: 0.429
O=C(O)[C@H]1CN1c1ccc(Cl)cc1: 1.018
C/C(=C\c1ccc(Cl)cc1)[N+](=O)[O-]: 3.336

C4H8N2O2 (±0.016 eV):

CNC(=O)CC(N)=O: 0.000
C/N=N/CCC(=O)O: 1.867
NC(=O)N1CCCO1: 2.091